# Conformers of C1C[C@@H](CCC[C@]23CCCC[C@@H]2CSC3)[C@H]2CC[C@H]2C1 (computed, gas phase, atoms numbered as in the SMILES, hydrogens last, from a machine-learned potential, ±0.004 eV)

conformer,shape,energy above the lowest (eV)
1,C2-C3-C4-C5 -173°; C3-C4-C5-C6 176°; C4-C5-C6-C7 -173°; C5-C6-C7-C8 -51°,0.000
2,C2-C3-C4-C5 -66°; C3-C4-C5-C6 -179°; C4-C5-C6-C7 -176°; C5-C6-C7-C8 -51°,0.025
3,C2-C3-C4-C5 57°; C3-C4-C5-C6 -179°; C4-C5-C6-C7 -176°; C5-C6-C7-C8 -50°; C4 on C3 equatorial; C17 on C16 axial; C18 on C19 axial; C6 on C7 axial; C15 on C7 equatorial; C13 on C12 equatorial,0.073
4,C2-C3-C4-C5 -64°; C3-C4-C5-C6 -169°; C4-C5-C6-C7 -66°; C5-C6-C7-C8 -41°,0.088
5,C2-C3-C4-C5 -59°; C3-C4-C5-C6 87°; C4-C5-C6-C7 98°; C5-C6-C7-C8 -59°,0.171